Bond dissociation enthalpies, computed (isolated molecules, 298.15 K, some bonds left out, ±0.02 eV):

**O=C(O)c1cccnc1Cc1ccccc1**

bond: radicals formed, bond dissociation enthalpy (eV)
C-H: O=C(O)c1cccnc1[CH]c1ccccc1 + [H] (hydrogen atom), 3.616
C-C: O=C(O)c1[c]nccc1 + [CH2]c1ccccc1 (benzyl radical), 3.762
C-C: [CH2]c1ncccc1C(=O)O + [c]1ccccc1 (phenyl radical), 3.989
C-C: O=[C]O + [c]1cccnc1Cc1ccccc1, 4.541
C-H: O=C(O)c1cc[c]nc1Cc1ccccc1 + [H] (hydrogen atom), 4.650
C-O: O=[C]c1cccnc1Cc1ccccc1 + [OH] (hydroxyl radical), 4.682
O-H: [O]C(=O)c1cccnc1Cc1ccccc1 + [H] (hydrogen atom), 4.722
C-H: O=C(O)c1cccnc1Cc1c[c]ccc1 + [H] (hydrogen atom), 4.874
C-H: O=C(O)c1cccnc1Cc1cc[c]cc1 + [H] (hydrogen atom), 4.890
C-H: O=C(O)c1[c]ccnc1Cc1ccccc1 + [H] (hydrogen atom), 4.893
C-H: O=C(O)c1cccnc1Cc1[c]cccc1 + [H] (hydrogen atom), 4.909
C-H: O=C(O)c1c[c]cnc1Cc1ccccc1 + [H] (hydrogen atom), 4.935

**O=C(O)c1cccnc1F**

C-C: O=[C]O + Fc1[c]cccn1, 4.536
C-O: O=[C]c1cccnc1F + [OH] (hydroxyl radical), 4.713
C-H: O=C(O)c1cc[c]nc1F + [H] (hydrogen atom), 4.716
O-H: [O]C(=O)c1cccnc1F + [H] (hydrogen atom), 4.760
C-H: O=C(O)c1[c]ccnc1F + [H] (hydrogen atom), 4.973
C-H: O=C(O)c1c[c]cnc1F + [H] (hydrogen atom), 4.992
C-F: O=C(O)c1[c]nccc1 + [F] (fluorine atom), 5.362

**O=C(OO)c1ccccn1 (2-peroxycarboxypyridine)**

O-O: [O]C(=O)c1ccccn1 + [OH] (hydroxyl radical), 1.958
C-O: O=[C]c1ccccn1 + [O]O, 3.561
O-H: [O]OC(=O)c1ccccn1 + [H] (hydrogen atom), 4.228
C-H: O=C(OO)c1ccc[c]n1 + [H] (hydrogen atom), 4.689
C-H: O=C(OO)c1c[c]ccn1 + [H] (hydrogen atom), 4.887
C-H: O=C(OO)c1cc[c]cn1 + [H] (hydrogen atom), 4.932
C-H: O=C(OO)c1[c]cccn1 + [H] (hydrogen atom), 4.989

**O=C(OO)c1ncccc1[N+](=O)[O-]**

O-O: [O]C(=O)c1ncccc1[N+](=O)[O-] + [OH] (hydroxyl radical), 2.019
C-N: O=C(OO)c1[c]cccn1 + O=[N+][O-], 2.872
O-H: [O]OC(=O)c1ncccc1[N+](=O)[O-] + [H] (hydrogen atom), 4.154
C-H: O=C(OO)c1n[c]ccc1[N+](=O)[O-] + [H] (hydrogen atom), 4.737
C-H: O=C(OO)c1nc[c]cc1[N+](=O)[O-] + [H] (hydrogen atom), 4.966
C-H: O=C(OO)c1ncc[c]c1[N+](=O)[O-] + [H] (hydrogen atom), 5.018

**O=Cc1ccccn1 (2-formylpyridine)**

C-H: O=[C]c1ccccn1 + [H] (hydrogen atom), 4.052
C-C: [CH]=O (formyl radical) + [c]1ccccn1, 4.075
C-H: O=Cc1ccc[c]n1 + [H] (hydrogen atom), 4.687
C-H: O=Cc1c[c]ccn1 + [H] (hydrogen atom), 4.870
C-H: O=Cc1cc[c]cn1 + [H] (hydrogen atom), 4.926
C-H: O=Cc1[c]cccn1 + [H] (hydrogen atom), 4.992

**O=Cc1cccnc1 (3-formylpyridine)**

C-H: O=[C]c1cccnc1 + [H] (hydrogen atom), 3.955
C-C: [CH]=O (formyl radical) + [c]1cccnc1, 4.275
C-H: O=Cc1[c]nccc1 + [H] (hydrogen atom), 4.656
C-H: O=Cc1cc[c]nc1 + [H] (hydrogen atom), 4.668
C-H: O=Cc1[c]ccnc1 + [H] (hydrogen atom), 4.910
C-H: O=Cc1c[c]cnc1 + [H] (hydrogen atom), 4.921

**O=Cc1cccnc1Br**

C-Br: O=Cc1[c]nccc1 + [Br] (bromine atom), 3.292
C-H: O=[C]c1cccnc1Br + [H] (hydrogen atom), 3.981
C-C: [CH]=O (formyl radical) + Brc1[c]cccn1, 4.253
C-H: O=Cc1cc[c]nc1Br + [H] (hydrogen atom), 4.706
C-H: O=Cc1c[c]cnc1Br + [H] (hydrogen atom), 4.957
C-H: O=Cc1[c]ccnc1Br + [H] (hydrogen atom), 4.977

**O=Cc1cccnc1C1CC1**

C-H: O=[C]c1cccnc1C1CC1 + [H] (hydrogen atom), 3.869
C-C: [CH]=O (formyl radical) + [c]1cccnc1C1CC1, 4.192
C-H: O=Cc1cccnc1[C]1CC1 + [H] (hydrogen atom), 4.334
C-H: O=Cc1cc[c]nc1C1CC1 + [H] (hydrogen atom), 4.629
C-H: O=Cc1cccnc1C1[CH]C1 + [H] (hydrogen atom), 4.723
C-C: O=Cc1[c]nccc1 + [CH]1CC1, 4.734
C-H: O=Cc1[c]ccnc1C1CC1 + [H] (hydrogen atom), 4.877
C-H: O=Cc1c[c]cnc1C1CC1 + [H] (hydrogen atom), 4.944